## Calculated reaction enthalpies from bond strengths (isolated molecules, 298.15 K, bond dissociation enthalpies in kJ/mol, ±2 kJ/mol)

CC(C)(C)C1CC(C=O)CCC1=O + Cl -> CC(C)(C)Cl + O=CC1CCC(=O)CC1; broken C-C in CC(C)(C)C1CC(C=O)CCC1=O 317.9, Cl-H in Cl 431.1; formed C-Cl in CC(C)(C)Cl 357.3, C-H in O=CC1CCC(=O)CC1 384.0; ΔH 749.0 - 741.3 = 7.7 kJ/mol

CCc1csc(Cc2ccccc2)n1 + Cl -> ClCc1ccccc1 + CCc1cscn1; broken C-C in CCc1csc(Cc2ccccc2)n1 382.8, Cl-H in Cl 431.1; formed C-Cl in ClCc1ccccc1 299.6, C-H in CCc1cscn1 465.3; ΔH 813.9 - 764.9 = 49.0 kJ/mol